A relaxed molecule: calculated positions (Å); atoms in no particular order

atom x y z
C1 -0.059 -1.402 0.679
C2 0.787 -1.139 1.642
C3 -1.953 0.840 -2.999
H4 -2.186 -1.260 0.473
H5 1.559 -1.289 3.549
H6 -1.430 0.127 1.244
C7 -1.315 -0.602 0.441
H8 2.934 1.531 3.166
C9 -0.744 1.459 -2.873
S10 0.006 1.078 -1.379
H11 -0.249 2.104 -3.577
C12 1.652 -0.822 2.572
H13 2.858 0.884 0.841
H14 -2.585 0.940 -3.869
C15 -2.276 0.050 -1.862
H16 4.330 -0.243 2.389
H17 0.158 -2.212 -0.007
H18 -3.186 -0.524 -1.759
C19 -1.312 0.082 -0.894
Si20 3.010 0.397 2.223

SMILES: [SiH3]C=C=CCc1cccs1